Heats of reaction, computed (isolated molecules, 298.15 K, from a machine-learned potential, ±1 kcal/mol)

reaction	type	ΔH (kcal/mol)	ΔG (kcal/mol)	log10 K
CCOc1cc(C(N)=O)c(S(C)(=O)=O)cc1F + nitric acid, O[N+](=O)[O-] → CCOc1cc(C(N)=O)c(S(C)(=O)=O)c([N+](=O)[O-])c1F + water, O	nitration of the aromatic ring with nitric acid	-16.4	-15.1	11.0